Geometry, computed (gas phase, Å, at the energy minimum)

OB(O)[C@H]1CC[C@H](CF)C1, C6H12BFO2:

Rotational constants (GHz): 2.320, 0.690, 0.608

22
C6H12BFO2
C -0.9569 0.1161 1.2340
H 0.3834 1.0108 -1.0235
F -0.6932 1.9738 2.7061
C -1.7316 -0.3618 -0.0166
H 1.1337 0.7761 1.3200
H -2.4092 1.6391 1.7183
H -0.9826 -0.7884 -2.0363
C -1.3359 1.5420 1.5513
H 2.5645 1.1132 -2.0262
H -1.0387 2.2143 0.7431
C 0.5335 -0.0134 0.8677
H -2.4740 -1.1209 0.2223
H -2.2686 0.4807 -0.4611
C 0.5690 -0.0120 -0.6721
H -0.4303 -1.9109 -0.7972
O 2.8390 0.2019 -1.9290
H 0.9212 -0.9674 1.2275
C -0.6654 -0.8642 -0.9966
B 1.9246 -0.5608 -1.2533
H 3.0847 -2.1009 -1.4261
O 2.2274 -1.8746 -1.0588
H -1.1944 -0.4926 2.1064

OB(O)[C@H]1CC[C@@H](CF)C1, C6H12BFO2:

Rotational constants (GHz): 1.982, 1.039, 0.823

22
C6H12BFO2
C -0.5545 0.7068 -1.1578
H -2.9209 1.1021 0.2605
H 0.1335 -0.0570 1.8895
O -0.0009 -2.3546 0.3145
H -1.0366 -0.2610 -1.3118
H -2.2122 1.1423 1.8942
H 1.9100 -3.3539 -0.6384
F -2.1862 -0.6300 0.9554
H 1.0044 1.4202 1.5469
O 2.1499 -2.4266 -0.5791
H 1.2643 -0.0147 -2.1589
C 0.9577 0.5525 -1.2809
C 0.4558 0.6019 1.0818
H -0.9813 1.4074 -1.8745
C 1.3475 -0.1248 0.0519
B 1.1299 -1.6882 -0.0498
H 1.4237 1.5392 -1.3433
C -0.7571 1.1651 0.2941
H -0.7304 2.2573 0.3259
H -0.7132 -1.7960 0.6384
H 2.4047 0.0425 0.2627
C -2.0881 0.7697 0.8785

OB(O)[C@H]1CC[C@H](Cc2ccccc2)C1, C12H17BO2:

Rotational constants (GHz): 1.645, 0.241, 0.234

32
C12H17BO2
C -1.5567 -1.5243 0.3221
H 0.9307 -0.3833 1.4512
H -1.5509 -4.1029 2.5363
C 1.2624 -0.1699 0.4357
H -0.4811 0.9598 -0.0409
H 1.7889 -1.0540 0.0599
C -3.3193 -1.2737 1.9664
H 1.2279 4.6912 -0.9127
C -1.8577 -3.1783 2.0673
O 1.2259 3.7713 -0.6395
H 0.1872 1.4369 -2.2864
H -4.1555 -0.7105 2.3567
B 2.0509 3.0135 -1.4173
H -1.5122 -0.6664 -1.6314
C -2.9309 -2.4603 2.5808
O 2.7312 3.6602 -2.4162
H 3.2945 3.0739 -2.9201
H -2.9458 0.1099 0.3715
H 1.7273 1.8641 0.9420
C -2.6369 -0.8126 0.8474
C 0.1164 0.1713 -0.5106
C 2.1541 1.0646 0.3348
H 3.1706 0.8918 0.6869
C -0.8033 -0.9929 -0.8663
C 2.1178 1.4639 -1.1620
H -0.2032 -1.7933 -1.3077
H -0.3423 -3.2748 0.5503
H -3.4628 -2.8221 3.4492
H 1.1223 -0.0441 -2.4038
C 0.8377 0.7636 -1.7254
H 2.9901 1.0384 -1.6648
C -1.1773 -2.7109 0.9467